Deprotonation enthalpies (computed, gas phase, 298.15 K, ±2 kJ/mol)

O=P(O)(O)OCC=CCS:

| ion formed | atom | deprotonation enthalpy (kJ/mol) |
| --- | --- | --- |
| O=P([O-])(O)OCC=CCS | O | 1355.9 |
| O=P(O)(O)OCC=CC[S-] | S | 1374.7 |

Cc1ccc(CC(C(=O)O)S(C)=O)cc1:

| ion formed | atom | deprotonation enthalpy (kJ/mol) |
| --- | --- | --- |
| Cc1ccc(CC(C(=O)[O-])S(C)=O)cc1 | O | 1380.7 |
| Cc1ccc(C[C-](C(=O)O)S(C)=O)cc1 | C | 1441.8 |
| [CH2-]S(=O)C(Cc1ccc(C)cc1)C(=O)O | C | 1478.0 |

Nc1ccc(C(Br)CB(O)O)cc1:

| ion formed | atom | deprotonation enthalpy (kJ/mol) |
| --- | --- | --- |
| Nc1ccc(C(Br)CB([O-])O)cc1 | O | 1460.6 |

CCN1CCC(NC(C)=O)C1:

| ion formed | atom | deprotonation enthalpy (kJ/mol) |
| --- | --- | --- |
| CCN1CCC([N-]C(C)=O)C1 | N | 1497.1 |
| [CH2-]C(=O)NC1CCN(CC)C1 | C | 1574.4 |

O=C(CC1CCC1)c1ccco1:

| ion formed | atom | deprotonation enthalpy (kJ/mol) |
| --- | --- | --- |
| O=C([CH-]C1CCC1)c1ccco1 | C | 1498.0 |

C=CCOC=COC(C)=O:

| ion formed | atom | deprotonation enthalpy (kJ/mol) |
| --- | --- | --- |
| C=CCOC=COC([CH2-])=O | C | 1521.9 |

CC(C)(CN)C1CCCNCC1:

| ion formed | atom | deprotonation enthalpy (kJ/mol) |
| --- | --- | --- |
| CC(C)(CN)C1CCC[N-]CC1 | N | 1615.8 |
| CC(C)(C[NH-])C1CCCNCC1 | N | 1636.8 |

ON=Cc1ccccc1C(Cl)=NO:

| ion formed | atom | deprotonation enthalpy (kJ/mol) |
| --- | --- | --- |
| [O-]N=C(Cl)c1ccccc1C=NO | O | 1425.9 |
| [O-]N=Cc1ccccc1C(Cl)=NO | O | 1452.3 |

CC(=O)C1CCCCC1Br:

| ion formed | atom | deprotonation enthalpy (kJ/mol) |
| --- | --- | --- |
| [CH2-]C(=O)C1CCCCC1Br | C | 1509.0 |

CC(C)C(O)(O)Cc1ccc(C(F)(F)F)cc1:

| ion formed | atom | deprotonation enthalpy (kJ/mol) |
| --- | --- | --- |
| CC(C)C([O-])(O)Cc1ccc(C(F)(F)F)cc1 | O | 1468.5 |